Calculated bond strengths of O=C(CO)NCc1ccc(C(F)(F)F)cc1 (isolated molecules, 298.15 K, ±3 kJ/mol)

bond  radicals formed                                           bond dissociation enthalpy (kJ/mol)
C-C   O=[C]NCc1ccc(C(F)(F)F)cc1 + [CH2]O                        361
C-O   [CH2]C(=O)NCc1ccc(C(F)(F)F)cc1 + [OH] (hydroxyl radical)  384
C-N   O=[C]CO + [NH]Cc1ccc(C(F)(F)F)cc1                         414
C-N   [NH]C(=O)CO + [CH2]c1ccc(C(F)(F)F)cc1                     352
C-C   [CH2]NC(=O)CO + FC(F)(F)c1cc[c]cc1                        405
C-C   O=C(CO)NCc1cc[c]cc1 + F[C](F)F                            462
C-F   O=C(CO)NCc1ccc([C](F)F)cc1 + [F] (fluorine atom)          498
C-H   O=C([CH]O)NCc1ccc(C(F)(F)F)cc1 + [H] (hydrogen atom)      355
O-H   [O]CC(=O)NCc1ccc(C(F)(F)F)cc1 + [H] (hydrogen atom)       441
N-H   O=C(CO)[N]Cc1ccc(C(F)(F)F)cc1 + [H] (hydrogen atom)       455
C-H   O=C(CO)N[CH]c1ccc(C(F)(F)F)cc1 + [H] (hydrogen atom)      343
C-H   O=C(CO)NCc1[c]cc(C(F)(F)F)cc1 + [H] (hydrogen atom)       474
C-H   O=C(CO)NCc1c[c]c(C(F)(F)F)cc1 + [H] (hydrogen atom)       477